Distorted molecules, computed positions (Å) and forces (eV/Å, ±0.009). Atoms in the order of the SMILES, hydrogens last

## C=C/C=C(/C(=O)CC(C)=O)[C@@H]1CO1

Energy above the relaxed shape: 0.479 eV

| atom | x (Å) | y (Å) | z (Å) | Fx (eV/Å) | Fy (eV/Å) | Fz (eV/Å) |
| --- | --- | --- | --- | --- | --- | --- |
| C1 | 3.408 | -0.275 | -1.238 | 0.672 | -0.189 | -0.054 |
| C2 | 2.121 | -0.404 | -1.574 | -0.506 | -0.414 | 0.564 |
| C3 | 1.071 | 0.141 | -0.698 | 0.712 | 0.267 | -1.165 |
| C4 | -0.260 | 0.139 | -0.923 | 1.260 | -0.235 | 0.443 |
| C5 | -1.141 | 0.817 | 0.031 | -1.157 | -0.954 | -1.119 |
| O6 | -2.345 | 0.595 | -0.064 | 0.234 | 0.447 | 0.472 |
| C7 | -0.579 | 1.700 | 1.081 | -1.318 | 0.473 | 1.785 |
| C8 | -0.200 | 0.911 | 2.326 | 4.880 | -0.733 | 0.438 |
| C9 | -1.273 | 0.368 | 3.190 | -0.594 | -1.270 | -1.390 |
| O10 | 1.046 | 0.706 | 2.575 | -4.306 | 0.725 | -0.748 |
| C11 | -0.929 | -0.593 | -1.995 | -1.527 | -1.637 | -0.847 |
| C12 | -1.287 | -2.066 | -1.882 | 1.113 | 1.621 | 0.435 |
| O13 | -0.272 | -1.613 | -2.775 | 0.083 | 0.507 | 0.225 |
| H14 | 3.709 | 0.243 | -0.340 | -0.078 | 0.139 | 0.096 |
| H15 | 4.225 | -0.718 | -1.813 | -0.468 | 0.191 | 0.044 |
| H16 | 1.833 | -1.005 | -2.423 | -0.046 | 0.182 | -0.085 |
| H17 | 1.458 | 0.709 | 0.128 | 0.033 | 0.016 | 0.389 |
| H18 | -1.391 | 2.376 | 1.406 | 0.189 | -0.257 | -0.332 |
| H19 | 0.236 | 2.297 | 0.775 | 0.940 | 0.366 | -0.408 |
| H20 | -2.053 | -0.113 | 2.537 | 0.669 | 0.400 | 0.605 |
| H21 | -0.891 | -0.340 | 3.900 | 0.273 | -0.285 | 0.176 |
| H22 | -1.763 | 1.141 | 3.710 | -0.630 | 1.131 | 0.610 |
| H23 | -1.650 | -0.002 | -2.574 | 0.320 | -0.228 | 0.163 |
| H24 | -2.171 | -2.434 | -2.338 | -0.632 | -0.207 | -0.324 |
| H25 | -0.895 | -2.595 | -1.023 | -0.115 | -0.058 | 0.025 |

## CC(=O)CC(=S)S(C)(=O)=O

Energy above the relaxed shape: 1.445 eV

| atom | x (Å) | y (Å) | z (Å) | Fx (eV/Å) | Fy (eV/Å) | Fz (eV/Å) |
| --- | --- | --- | --- | --- | --- | --- |
| C1 | 0.038 | -2.586 | -0.932 | 0.014 | -0.020 | -0.005 |
| C2 | 0.459 | -1.407 | -0.109 | 0.012 | -0.036 | 0.005 |
| O3 | 0.320 | -1.353 | 1.091 | -0.013 | 0.025 | -0.004 |
| C4 | 1.090 | -0.247 | -0.882 | -0.131 | 0.009 | -0.007 |
| C5 | 0.978 | 1.017 | -0.097 | 0.271 | 0.300 | 0.005 |
| S6 | 2.153 | 1.792 | 0.673 | -0.084 | -0.027 | -0.010 |
| S7 | -0.729 | 1.644 | -0.020 | 0.155 | 6.082 | -2.454 |
| C8 | -1.070 | 1.677 | 1.707 | -0.050 | 0.331 | 0.150 |
| O9 | -1.555 | 0.637 | -0.630 | -0.235 | 0.020 | -0.201 |
| O10 | -0.732 | 3.246 | -0.636 | 0.064 | -6.735 | 2.681 |
| H11 | 0.809 | -2.850 | -1.656 | -0.013 | 0.007 | 0.013 |
| H12 | -0.855 | -2.300 | -1.490 | -0.003 | -0.001 | -0.009 |
| H13 | -0.187 | -3.430 | -0.289 | 0.000 | 0.011 | -0.007 |
| H14 | 0.582 | -0.149 | -1.842 | 0.004 | 0.005 | -0.023 |
| H15 | 2.141 | -0.481 | -1.059 | -0.030 | 0.042 | 0.022 |
| H16 | -0.925 | 0.674 | 2.100 | 0.044 | -0.044 | -0.112 |
| H17 | -0.410 | 2.398 | 2.181 | -0.015 | 0.010 | -0.028 |
| H18 | -2.109 | 1.987 | 1.788 | 0.009 | 0.025 | -0.013 |